Reaction enthalpies from bond strengths (calculated, isolated molecules, 298.15 K, bond dissociation enthalpies in kJ/mol, machine-learned potential, ±2 kJ/mol)

CC#Cc1cnc[nH]1 + ammonia, N → Nc1cnc[nH]1 + propyne, C#CC
Broken: C-C in CC#Cc1cnc[nH]1 618.2, N-H in ammonia, N 448.6
Formed: C-N in Nc1cnc[nH]1 454.5, C-H in propyne, C#CC 558.1
ΔH = 1066.8 - 1012.6 = 54.2 kJ/mol